## Bond lengths and angles, computed (gas phase, atoms numbered as in the SMILES, hydrogens last)

### C1C[C@H]2[C@H]3CC[C@@H]3NC[C@@H]2N1

bond: length (Å)
- C1-C2: 1.564
- C2-C3: 1.521
- C3-C4: 1.523
- C4-C5: 1.546
- C5-C6: 1.560
- C6-C7: 1.543
- C7-N8: 1.453
- N8-C9: 1.496
- C9-C10: 1.522
- C10-N11: 1.459
- N11-C1: 1.490
- C10-C3: 1.534
- C7-C4: 1.520
- C1-H12: 1.088
- C1-H13: 1.089
- C2-H14: 1.091
- C2-H15: 1.088
- C3-H16: 1.097
- C4-H17: 1.094
- C5-H18: 1.086
- C5-H19: 1.090
- C6-H20: 1.087
- C6-H21: 1.089
- C7-H22: 1.099
- N8-H23: 1.010
- C9-H24: 1.089
- C9-H25: 1.095
- C10-H26: 1.096
- N11-H27: 1.015

angle: value (degrees)
- C2-C1-N11: 108.2
- C1-C2-C3: 101.6
- C2-C3-C4: 127.2
- C2-C3-C10: 99.8
- C4-C3-C10: 106.9
- C3-C4-C5: 135.4
- C3-C4-C7: 112.8
- C5-C4-C7: 87.2
- C4-C5-C6: 85.9
- C5-C6-C7: 85.9
- C6-C7-N8: 127.4
- C6-C7-C4: 87.4
- N8-C7-C4: 112.6
- C7-N8-C9: 110.6

### C1C[C@H]2[C@@H](CNC[C@H]2N[C@H]2SCN[C@@H]3[C@H]4C[C@@H]4CC[C@@H]32)N1

bond: length (Å)
- C1-C2: 1.546
- C2-C3: 1.521
- C3-C4: 1.518
- C4-C5: 1.514
- C5-N6: 1.465
- N6-C7: 1.462
- C7-C8: 1.534
- C8-N9: 1.461
- N9-C10: 1.432
- C10-S11: 1.856
- S11-C12: 1.825
- C12-N13: 1.451
- N13-C14: 1.458
- C14-C15: 1.498
- C15-C16: 1.508
- C16-C17: 1.506
- C17-C18: 1.506
- C18-C19: 1.564
- C19-C20: 1.557
- C4-N21: 1.457
- N21-C1: 1.484
- C8-C3: 1.524
- C20-C10: 1.526
- C20-C14: 1.583
- C17-C15: 1.498
- C1-H22: 1.092
- C1-H23: 1.089
- C2-H24: 1.089
- C2-H25: 1.090
- C3-H26: 1.096
- C4-H27: 1.100
- C5-H28: 1.099
- C5-H29: 1.091
- N6-H30: 1.009
- C7-H31: 1.089
- C7-H32: 1.100
- C8-H33: 1.093
- N9-H34: 1.014
- C10-H35: 1.089
- C12-H36: 1.097
- C12-H37: 1.088
- N13-H38: 1.012
- C14-H39: 1.100
- C15-H40: 1.086
- C16-H41: 1.081
- C16-H42: 1.081
- C17-H43: 1.086
- C18-H44: 1.091
- C18-H45: 1.091
- C19-H46: 1.093
- C19-H47: 1.089
- C20-H48: 1.095
- N21-H49: 1.010

angle: value (degrees)
- C2-C1-N21: 105.6
- C1-C2-C3: 103.0
- C2-C3-C4: 101.6
- C2-C3-C8: 120.3
- C4-C3-C8: 110.6
- C3-C4-C5: 110.0
- C3-C4-N21: 101.5
- C5-C4-N21: 116.5
- C4-C5-N6: 106.3
- C5-N6-C7: 112.5
- N6-C7-C8: 109.0
- C7-C8-N9: 111.8
- C7-C8-C3: 106.3
- N9-C8-C3: 111.2

### C1C[C@@H]2[C@H](N[C@H]3SCN[C@H]4[C@@H]5C[C@H]5CC[C@H]43)CNC[C@@H]2N1

bond: length (Å)
- C1-C2: 1.547
- C2-C3: 1.535
- C3-C4: 1.528
- C4-N5: 1.465
- N5-C6: 1.440
- C6-S7: 1.853
- S7-C8: 1.849
- C8-N9: 1.435
- N9-C10: 1.461
- C10-C11: 1.499
- C11-C12: 1.504
- C12-C13: 1.510
- C13-C14: 1.506
- C14-C15: 1.568
- C15-C16: 1.554
- C4-C17: 1.522
- C17-N18: 1.455
- N18-C19: 1.456
- C19-C20: 1.522
- C20-N21: 1.464
- N21-C1: 1.478
- C20-C3: 1.540
- C16-C6: 1.524
- C16-C10: 1.597
- C13-C11: 1.495
- C1-H22: 1.089
- C1-H23: 1.088
- C2-H24: 1.089
- C2-H25: 1.089
- C3-H26: 1.094
- C4-H27: 1.098
- N5-H28: 1.013
- C6-H29: 1.091
- C8-H30: 1.087
- C8-H31: 1.087
- N9-H32: 1.011
- C10-H33: 1.092
- C11-H34: 1.085
- C12-H35: 1.081
- C12-H36: 1.081
- C13-H37: 1.085
- C14-H38: 1.090
- C14-H39: 1.091
- C15-H40: 1.091
- C15-H41: 1.091
- C16-H42: 1.094
- C17-H43: 1.092
- C17-H44: 1.100
- N18-H45: 1.010
- C19-H46: 1.101
- C19-H47: 1.088
- C20-H48: 1.090
- N21-H49: 1.011

angle: value (degrees)
- C2-C1-N21: 107.7
- C1-C2-C3: 104.5
- C2-C3-C4: 116.0
- C2-C3-C20: 102.7
- C4-C3-C20: 113.5
- C3-C4-N5: 111.6
- C3-C4-C17: 111.2
- N5-C4-C17: 108.2
- C4-N5-C6: 115.7
- N5-C6-S7: 111.1
- N5-C6-C16: 112.0
- S7-C6-C16: 112.3
- C6-S7-C8: 98.3
- S7-C8-N9: 114.4

### C1C[C@H]2[C@H]3CC[C@H]3SC[C@H]2S1

bond: length (Å)
- C1-C2: 1.522
- C2-C3: 1.531
- C3-C4: 1.546
- C4-C5: 1.555
- C5-C6: 1.544
- C6-C7: 1.540
- C7-S8: 1.789
- S8-C9: 1.804
- C9-C10: 1.521
- C10-S11: 1.827
- S11-C1: 1.824
- C10-C3: 1.538
- C7-C4: 1.554
- C1-H12: 1.087
- C1-H13: 1.089
- C2-H14: 1.091
- C2-H15: 1.089
- C3-H16: 1.094
- C4-H17: 1.089
- C5-H18: 1.089
- C5-H19: 1.086
- C6-H20: 1.089
- C6-H21: 1.087
- C7-H22: 1.090
- C9-H23: 1.090
- C9-H24: 1.088
- C10-H25: 1.090

angle: value (degrees)
- C2-C1-S11: 106.2
- C1-C2-C3: 105.8
- C2-C3-C4: 118.1
- C2-C3-C10: 105.3
- C4-C3-C10: 114.9
- C3-C4-C5: 116.0
- C3-C4-C7: 118.1
- C5-C4-C7: 86.1
- C4-C5-C6: 89.2
- C5-C6-C7: 87.0
- C6-C7-S8: 122.7
- C6-C7-C4: 89.4
- S8-C7-C4: 121.0
- C7-S8-C9: 97.9